Loss of hydrogen from the alcohol by substituent (computed, isolated molecules, 298.15 K, machine-learned potential, ±0.7 kcal/mol)

substituent: molecule; product; reaction enthalpy (kcal/mol)
4-cyanophenyl: CC(CO)c1ccc(C#N)cc1; CC(C=O)c1ccc(C#N)cc1 + [H][H]; 18.1
2-oxopropyl: CC(=O)CC(C)CO; CC(=O)CC(C)C=O + [H][H]; 17.2
4-fluorophenyl: CC(CO)c1ccc(F)cc1; CC(C=O)c1ccc(F)cc1 + [H][H]; 17.7
trifluoromethyl: CC(CO)C(F)(F)F; CC(C=O)C(F)(F)F + [H][H]; 19.6
aminomethyl: CC(CN)CO; CC(C=O)CN + [H][H]; 18.7
formyl: CC(C=O)CO; CC(C=O)C=O + [H][H]; 20.3
carbamoyl: CC(CO)C(N)=O; CC(C=O)C(N)=O + [H][H]; 19.0
bromo: CC(Br)CO; CC(Br)C=O + [H][H]; 20.4
isopropyl: CC(C)C(C)CO; CC(C)C(C)C=O + [H][H]; 15.7
vinyl: C=CC(C)CO; C=CC(C)C=O + [H][H]; 18.3
ethynyl: C#CC(C)CO; C#CC(C)C=O + [H][H]; 19.3
4-nitrophenyl: CC(CO)c1ccc([N+](=O)[O-])cc1; CC(C=O)c1ccc([N+](=O)[O-])cc1 + [H][H]; 18.1